# Geometry, calculated (gas phase, Å, at the energy minimum)

## O=S(=O)(NC1CCC1)c1nnoc1CSc1cnno1, C9H11N5O4S2

31
O=S(=O)(NC1CCC1)c1nnoc1CSc1cnno1
O 1.225 -2.581 0.384
S 0.254 -1.633 -0.037
O -0.834 -1.983 -0.893
N 1.020 -0.400 -0.714
C 2.268 0.139 -0.200
C 2.272 1.443 0.624
C 3.588 1.809 -0.101
C 3.191 0.822 -1.222
C -0.521 -1.032 1.421
N 0.183 -0.427 2.437
N -0.588 -0.090 3.363
O -1.920 -0.483 2.996
C -1.828 -1.052 1.796
C -3.066 -1.557 1.161
S -4.127 -0.232 0.485
C -3.152 0.240 -0.872
C -3.325 0.105 -2.212
N -2.236 0.678 -2.818
N -1.446 1.133 -1.955
O -2.001 0.892 -0.663
H 0.410 0.236 -1.212
H 2.782 -0.664 0.322
H 1.459 2.095 0.304
H 2.267 1.358 1.706
H 4.456 1.454 0.451
H 3.738 2.848 -0.377
H 3.959 0.216 -1.696
H 2.599 1.324 -1.987
H -2.819 -2.254 0.367
H -3.692 -2.045 1.907
H -4.117 -0.360 -2.765

Rotational constants (GHz): 0.426, 0.257, 0.207

## C=C[C@@H](S/C=C/CF)C(N)=O, C7H10FNOS

21
C=C[C@@H](S/C=C/CF)C(N)=O
C -0.271 2.130 -3.205
C 0.435 1.508 -2.264
C -0.178 0.964 -1.009
S 0.013 -0.848 -1.041
C -0.585 -1.230 0.561
C -0.251 -2.344 1.215
C -0.858 -2.703 2.524
F 0.143 -2.856 3.480
C 0.452 1.606 0.229
N 1.716 1.207 0.523
O -0.148 2.459 0.849
H -1.339 2.267 -3.106
H 0.205 2.520 -4.092
H 1.506 1.380 -2.373
H -1.237 1.210 -0.973
H -1.296 -0.527 0.984
H 0.473 -3.035 0.799
H -1.537 -1.925 2.870
H -1.391 -3.652 2.475
H 2.104 1.541 1.387
H 2.044 0.327 0.166

Rotational constants (GHz): 1.698, 0.458, 0.398

## O=CN(c1cn[nH]c1/C=C/n1nccn1)S(=O)(=O)[C@@H]1CCCN1, C12H15N7O3S

38
O=CN(c1cn[nH]c1/C=C/n1nccn1)S(=O)(=O)[C@@H]1CCCN1
O 1.067 0.497 2.990
C 1.524 -0.358 2.282
N 2.046 -0.081 1.005
C 2.099 1.257 0.543
C 3.258 2.005 0.271
N 2.956 3.247 -0.083
N 1.616 3.293 -0.024
C 1.032 2.126 0.344
C -0.406 2.026 0.430
C -1.075 0.892 0.655
N -2.475 0.858 0.713
N -3.245 1.935 0.604
C -4.478 1.449 0.709
C -4.401 0.061 0.881
N -3.120 -0.295 0.880
S 2.662 -1.330 0.084
O 2.963 -2.383 1.000
O 3.654 -0.783 -0.776
C 1.301 -1.908 -0.915
C 0.729 -0.887 -1.899
C -0.764 -1.272 -1.998
C -0.962 -2.404 -0.980
N 0.182 -2.257 -0.067
H 1.583 -1.418 2.536
H 4.281 1.674 0.304
H 1.147 4.154 -0.235
H -0.974 2.938 0.293
H -0.636 -0.086 0.788
H -5.333 2.098 0.662
H -5.179 -0.670 1.003
H 1.751 -2.760 -1.443
H 1.251 -0.930 -2.850
H 0.841 0.121 -1.506
H -1.392 -0.419 -1.753
H -1.031 -1.600 -3.000
H -1.892 -2.313 -0.423
H -0.944 -3.374 -1.487
H 0.364 -3.100 0.462

Rotational constants (GHz): 0.360, 0.212, 0.167

## C[C@@H](/C=N/[C@H]1COC[C@H]1S(=O)(=O)CC#N)n1cnc(N(C)C)n1, C13H20N6O3S

43
C[C@@H](/C=N/[C@H]1COC[C@H]1S(=O)(=O)CC#N)n1cnc(N(C)C)n1
C 0.703 1.269 3.512
C 0.503 1.614 2.043
C 1.607 0.999 1.215
N 1.464 -0.123 0.648
C 2.613 -0.654 -0.050
C 3.366 -1.708 0.756
O 4.202 -2.316 -0.207
C 3.440 -2.481 -1.397
C 2.302 -1.429 -1.342
S 0.761 -2.341 -1.373
O 0.720 -3.003 -2.643
O 0.621 -3.096 -0.165
C -0.547 -1.114 -1.366
C -0.347 -0.102 -2.388
N -0.129 0.704 -3.188
N -0.796 1.198 1.569
C -1.623 0.232 1.984
N -2.650 0.104 1.164
C -2.381 1.040 0.206
N -3.150 1.181 -0.920
C -4.547 0.805 -0.802
C -2.905 2.374 -1.710
N -1.269 1.740 0.407
H 0.690 0.191 3.660
H -0.071 1.729 4.124
H 1.671 1.642 3.843
H 0.540 2.695 1.909
H 2.545 1.565 1.169
H 3.321 0.140 -0.315
H 2.660 -2.419 1.195
H 3.998 -1.277 1.529
H 4.097 -2.315 -2.246
H 3.039 -3.494 -1.456
H 2.276 -0.792 -2.224
H -1.460 -1.683 -1.542
H -0.560 -0.668 -0.376
H -1.459 -0.347 2.876
H -4.629 -0.124 -0.247
H -4.954 0.666 -1.801
H -5.134 1.574 -0.287
H -3.268 3.277 -1.205
H -3.421 2.267 -2.661
H -1.841 2.480 -1.897

Rotational constants (GHz): 0.366, 0.199, 0.155

## C[C@@H](/C=N\[C@@H]1COC[C@@H]1S(=O)(=O)CC#N)n1cnc(N(C)C)n1, C13H20N6O3S

43
C[C@@H](/C=N\[C@@H]1COC[C@@H]1S(=O)(=O)CC#N)n1cnc(N(C)C)n1
C 3.354 -1.312 0.267
C 1.864 -1.072 0.445
C 1.605 0.362 0.885
N 0.511 0.881 1.267
C -0.697 0.091 1.275
C -1.610 0.392 0.085
O -2.855 -0.139 0.495
C -3.052 0.254 1.843
C -1.634 0.391 2.462
S -1.540 2.026 3.178
O -2.404 1.997 4.321
O -1.715 3.025 2.169
C 0.138 2.232 3.812
C 0.675 0.996 4.356
N 1.087 -0.016 4.734
N 1.140 -1.350 -0.779
C 0.322 -2.361 -1.090
N -0.121 -2.247 -2.327
C 0.487 -1.102 -2.754
N 0.345 -0.625 -4.030
C 0.784 0.739 -4.245
C -0.874 -0.997 -4.724
N 1.257 -0.506 -1.844
H 3.877 -1.101 1.199
H 3.743 -0.660 -0.513
H 3.543 -2.346 -0.014
H 1.464 -1.754 1.198
H 2.477 1.012 0.879
H -0.512 -0.986 1.295
H -1.660 1.473 -0.075
H -1.306 -0.112 -0.829
H -3.638 -0.513 2.341
H -3.592 1.202 1.889
H -1.476 -0.289 3.296
H 0.751 2.579 2.986
H 0.035 2.991 4.587
H 0.071 -3.146 -0.396
H 0.123 1.466 -3.758
H 1.786 0.870 -3.848
H 0.795 0.933 -5.315
H -0.741 -0.799 -5.785
H -1.740 -0.428 -4.366
H -1.068 -2.053 -4.577

Rotational constants (GHz): 0.431, 0.150, 0.130

## O=Cn1ccc(=O)cc1, C6H5NO2

14
O=Cn1ccc(=O)cc1
O 2.139 0.485 -2.209
C 1.635 -0.375 -1.541
N 0.638 -0.141 -0.593
C 0.104 -1.195 0.126
C -0.865 -1.010 1.040
C -1.404 0.323 1.316
O -2.288 0.523 2.136
C -0.795 1.394 0.525
C 0.172 1.145 -0.376
H 1.902 -1.437 -1.603
H 0.523 -2.164 -0.104
H -1.268 -1.848 1.586
H -1.145 2.403 0.681
H 0.651 1.896 -0.985

Rotational constants (GHz): 5.140, 1.072, 0.887